Molecules relaxed and distorted: computed positions (Å); atoms in the order of the SMILES, hydrogens last

# CC(=O)O[C@@H](CCF)P(C)C

Relaxed:
C1: at (-0.72, 2.45, -1.57)
C2: at (-1.01, 1.04, -1.14)
O3: at (-2.05, 0.46, -1.31)
O4: at (0.06, 0.51, -0.52)
C5: at (-0.05, -0.86, -0.06)
C6: at (1.24, -1.56, -0.44)
C7: at (1.46, -1.63, -1.93)
F8: at (0.44, -2.38, -2.52)
P9: at (-0.38, -1.00, 1.76)
C10: at (0.96, 0.07, 2.41)
C11: at (-1.78, 0.17, 1.91)
H12: at (-1.60, 2.87, -2.04)
H13: at (-0.44, 3.04, -0.70)
H14: at (0.12, 2.46, -2.26)
H15: at (-0.89, -1.32, -0.58)
H16: at (2.09, -1.04, 0.00)
H17: at (1.23, -2.57, -0.03)
H18: at (1.44, -0.64, -2.39)
H19: at (2.40, -2.12, -2.17)
H20: at (0.75, 0.28, 3.46)
H21: at (1.92, -0.45, 2.37)
H22: at (1.03, 1.01, 1.87)
H23: at (-1.53, 1.17, 1.54)
H24: at (-2.65, -0.20, 1.37)
H25: at (-2.05, 0.25, 2.97)

0.71 eV higher:
C1: at (-0.73, 2.46, -1.53)
C2: at (-1.06, 1.04, -1.15)
O3: at (-2.00, 0.46, -1.31)
O4: at (0.09, 0.53, -0.50)
C5: at (-0.02, -0.85, -0.07)
C6: at (1.24, -1.58, -0.46)
C7: at (1.46, -1.60, -1.96)
F8: at (0.45, -2.37, -2.50)
P9: at (-0.38, -0.99, 1.75)
C10: at (0.96, 0.04, 2.43)
C11: at (-1.78, 0.19, 1.93)
H12: at (-1.61, 2.88, -2.01)
H13: at (-0.43, 3.04, -0.67)
H14: at (0.13, 2.42, -2.31)
H15: at (-0.94, -1.30, -0.61)
H16: at (2.11, -1.01, -0.01)
H17: at (1.29, -2.61, -0.01)
H18: at (1.41, -0.60, -2.38)
H19: at (2.42, -2.13, -2.19)
H20: at (0.79, 0.27, 3.49)
H21: at (1.92, -0.47, 2.38)
H22: at (1.05, 1.02, 1.86)
H23: at (-1.57, 1.15, 1.54)
H24: at (-2.64, -0.21, 1.33)
H25: at (-2.05, 0.26, 2.96)

# C/C=C\C(=O)OCc1ccc(Cl)cc1

0.50 eV higher:
C1: at (-1.10, -1.74, 3.56)
C2: at (-1.49, -0.32, 3.37)
C3: at (-0.96, 0.60, 2.54)
C4: at (0.17, 0.36, 1.62)
O5: at (0.84, -0.64, 1.52)
O6: at (0.37, 1.47, 0.87)
C7: at (1.42, 1.36, -0.12)
C8: at (0.91, 0.73, -1.38)
C9: at (0.23, 1.51, -2.32)
C10: at (-0.26, 0.94, -3.49)
C11: at (-0.13, -0.34, -3.80)
Cl12: at (-0.67, -1.13, -5.17)
C13: at (0.61, -1.20, -2.79)
C14: at (1.10, -0.62, -1.63)
H15: at (-0.27, -2.03, 2.92)
H16: at (-1.95, -2.39, 3.36)
H17: at (-0.82, -1.91, 4.60)
H18: at (-2.32, 0.02, 3.98)
H19: at (-1.37, 1.59, 2.51)
H20: at (2.24, 0.80, 0.30)
H21: at (1.72, 2.39, -0.29)
H22: at (0.09, 2.56, -2.14)
H23: at (-0.79, 1.54, -4.22)
H24: at (0.76, -2.26, -2.99)
H25: at (1.61, -1.23, -0.90)

Relaxed:
C1: at (-1.10, -1.74, 3.56)
C2: at (-1.49, -0.32, 3.37)
C3: at (-0.96, 0.60, 2.54)
C4: at (0.17, 0.36, 1.62)
O5: at (0.84, -0.64, 1.52)
O6: at (0.37, 1.47, 0.87)
C7: at (1.42, 1.36, -0.12)
C8: at (0.91, 0.73, -1.38)
C9: at (0.23, 1.51, -2.32)
C10: at (-0.26, 0.94, -3.49)
C11: at (-0.06, -0.41, -3.71)
Cl12: at (-0.67, -1.13, -5.17)
C13: at (0.61, -1.20, -2.79)
C14: at (1.10, -0.62, -1.63)
H15: at (-0.27, -2.03, 2.92)
H16: at (-1.95, -2.39, 3.36)
H17: at (-0.82, -1.91, 4.60)
H18: at (-2.32, 0.02, 3.98)
H19: at (-1.37, 1.59, 2.51)
H20: at (2.24, 0.80, 0.30)
H21: at (1.72, 2.39, -0.29)
H22: at (0.09, 2.56, -2.14)
H23: at (-0.79, 1.54, -4.22)
H24: at (0.76, -2.26, -2.99)
H25: at (1.61, -1.23, -0.90)

# N/C=C\[C@@H]1C[C@@H]1C(F)F

Relaxed:
N1: at (-0.99, 2.10, 0.81)
C2: at (-1.35, 1.51, -0.40)
C3: at (-0.57, 0.69, -1.11)
C4: at (0.80, 0.30, -0.68)
C5: at (1.36, -1.03, -1.07)
C6: at (1.03, -0.77, 0.37)
C7: at (-0.14, -1.47, 0.97)
F8: at (0.22, -2.72, 1.39)
F9: at (-0.57, -0.80, 2.08)
H10: at (-0.29, 1.59, 1.33)
H11: at (-1.76, 2.37, 1.39)
H12: at (-2.31, 1.81, -0.78)
H13: at (-0.93, 0.34, -2.07)
H14: at (1.52, 1.11, -0.62)
H15: at (0.70, -1.69, -1.61)
H16: at (2.40, -1.11, -1.34)
H17: at (1.85, -0.64, 1.06)
H18: at (-0.98, -1.57, 0.29)

0.32 eV higher:
N1: at (-0.95, 2.10, 0.81)
C2: at (-1.36, 1.54, -0.40)
C3: at (-0.55, 0.73, -1.09)
C4: at (0.81, 0.28, -0.70)
C5: at (1.38, -1.02, -1.06)
C6: at (1.05, -0.78, 0.40)
C7: at (-0.12, -1.46, 0.97)
F8: at (0.17, -2.73, 1.40)
F9: at (-0.57, -0.82, 2.09)
H10: at (-0.33, 1.57, 1.34)
H11: at (-1.77, 2.36, 1.37)
H12: at (-2.32, 1.85, -0.79)
H13: at (-0.91, 0.31, -2.09)
H14: at (1.48, 1.12, -0.64)
H15: at (0.67, -1.72, -1.65)
H16: at (2.43, -1.09, -1.32)
H17: at (1.85, -0.61, 1.06)
H18: at (-0.95, -1.56, 0.31)

# CC(=O)COC(=O)/C=C\C(=O)O

0.21 eV higher:
C1: at (3.33, -1.29, -0.65)
C2: at (1.83, -1.23, -0.68)
O3: at (1.21, -0.96, -1.67)
C4: at (1.13, -1.47, 0.66)
O5: at (-0.28, -1.28, 0.50)
C6: at (-0.70, -0.02, 0.37)
O7: at (0.07, 0.89, 0.48)
C8: at (-2.14, 0.02, 0.16)
C9: at (-2.96, 1.10, -0.01)
C10: at (-2.74, 2.54, 0.05)
O11: at (-3.70, 3.27, -0.05)
O12: at (-1.49, 3.05, 0.17)
H13: at (3.74, -1.31, -1.65)
H14: at (3.63, -2.15, -0.13)
H15: at (3.66, -0.41, -0.10)
H16: at (1.51, -0.74, 1.39)
H17: at (1.31, -2.46, 0.97)
H18: at (-2.60, -0.98, 0.03)
H19: at (-4.01, 0.90, -0.21)
H20: at (-0.86, 2.34, 0.26)

Relaxed:
C1: at (3.32, -1.27, -0.64)
C2: at (1.82, -1.20, -0.69)
O3: at (1.19, -0.97, -1.69)
C4: at (1.12, -1.43, 0.65)
O5: at (-0.29, -1.28, 0.52)
C6: at (-0.70, -0.02, 0.38)
O7: at (0.06, 0.93, 0.46)
C8: at (-2.15, 0.02, 0.13)
C9: at (-2.95, 1.09, 0.00)
C10: at (-2.71, 2.57, 0.06)
O11: at (-3.66, 3.30, -0.04)
O12: at (-1.48, 3.04, 0.21)
H13: at (3.71, -1.27, -1.65)
H14: at (3.65, -2.16, -0.11)
H15: at (3.70, -0.40, -0.10)
H16: at (1.52, -0.75, 1.40)
H17: at (1.28, -2.46, 0.97)
H18: at (-2.60, -0.96, 0.05)
H19: at (-4.00, 0.90, -0.18)
H20: at (-0.82, 2.32, 0.28)